Calculated vibrations (gas phase, harmonic):

**CP(C)O[C@H](Cc1cccc2ccccc12)C(C)(C)CS(N)(=O)=O, C18H26NO3PS**

Frequencies (harmonic, cm-1): 20, 33, 42, 55, 62, 75, 94, 104, 147, 164, 174, 179, 186, 191, 202, 232, 243, 247, 250, 264, 284, 288, 298, 302, 335, 344, 360, 379, 408, 428, 438, 466, 473, 484, 489, 501, 502, 519, 523, 578, 589, 604, 651, 689, 697, 718, 722, 743, 749, 780, 791, 803, 807, 819, 827, 865, 866, 873, 892, 903, 909, 916, 935, 944, 961, 969, 973, 988, 989, 999, 1028, 1034, 1049, 1082, 1094, 1103, 1126, 1158, 1162, 1178, 1181, 1185, 1204, 1214, 1236, 1252, 1267, 1287, 1312, 1314, 1319, 1331, 1334, 1379, 1393, 1399, 1405, 1409, 1411, 1429, 1430, 1449, 1452, 1456, 1465, 1474, 1475, 1487, 1493, 1498, 1499, 1509, 1524, 1553, 1588, 1628, 1641, 1671, 3020, 3022, 3029, 3031, 3040, 3047, 3058, 3100, 3105, 3106, 3110, 3110, 3116, 3119, 3127, 3141, 3167, 3171, 3176, 3180, 3185, 3199, 3201, 3208, 3455, 3625
Zero-point energy: 1093 kJ/mol
Entropy at 298.15 K (vibrations below 60 cm^-1 counted as 60): 684.8 J/(mol K)
Rotational constants (GHz): 0.368, 0.139, 0.132

**CP(C)O[C@H](O)OB(O)n1ncnc1C(=O)O, C6H11BN3O6P**

Frequencies (harmonic, cm-1): 11, 33, 34, 58, 64, 86, 100, 133, 171, 181, 197, 202, 220, 234, 243, 251, 286, 325, 356, 374, 415, 461, 525, 541, 576, 609, 648, 655, 668, 684, 696, 703, 723, 754, 806, 833, 840, 871, 898, 908, 966, 979, 992, 1060, 1084, 1112, 1154, 1182, 1194, 1245, 1305, 1313, 1328, 1340, 1353, 1371, 1398, 1424, 1448, 1456, 1467, 1469, 1487, 1495, 1536, 1538, 1845, 3029, 3030, 3118, 3119, 3122, 3132, 3135, 3278, 3692, 3801, 3868
Zero-point energy: 534 kJ/mol
Entropy at 298.15 K (vibrations below 60 cm^-1 counted as 60): 574.7 J/(mol K)
Rotational constants (GHz): 0.563, 0.364, 0.300

**CP(C)O[C@H](c1ccnc(C(C)(C)C)c1)[C@H]1[C@H]2O[C@H]2[C@H]2CCO[C@H]21, C19H28NO3P**

Frequencies (harmonic, cm-1): 19, 26, 27, 31, 40, 62, 64, 88, 127, 140, 161, 187, 192, 199, 214, 229, 232, 239, 246, 261, 276, 282, 292, 307, 323, 330, 338, 347, 380, 417, 456, 464, 490, 516, 536, 547, 604, 648, 654, 670, 696, 714, 716, 750, 782, 804, 814, 830, 833, 848, 854, 865, 870, 880, 900, 909, 919, 926, 928, 946, 950, 957, 961, 964, 974, 992, 1002, 1008, 1038, 1049, 1052, 1062, 1083, 1101, 1114, 1114, 1131, 1143, 1151, 1164, 1208, 1226, 1236, 1246, 1249, 1253, 1256, 1262, 1278, 1296, 1307, 1319, 1321, 1327, 1330, 1331, 1348, 1358, 1375, 1379, 1391, 1391, 1398, 1406, 1424, 1442, 1447, 1454, 1466, 1468, 1483, 1487, 1493, 1494, 1497, 1504, 1511, 1512, 1527, 1532, 1612, 1647, 3024, 3025, 3026, 3027, 3031, 3034, 3059, 3062, 3062, 3072, 3085, 3097, 3101, 3104, 3108, 3110, 3112, 3116, 3124, 3127, 3129, 3132, 3137, 3162, 3167, 3180, 3199, 3206
Zero-point energy: 1165 kJ/mol
Entropy at 298.15 K (vibrations below 60 cm^-1 counted as 60): 685.4 J/(mol K)
Rotational constants (GHz): 0.299, 0.164, 0.121

**CP(C)O[C@H](c1cnccn1)n1cnnn1, C8H11N6OP**

Frequencies (harmonic, cm-1): 19, 29, 36, 68, 68, 95, 152, 188, 202, 219, 230, 242, 276, 302, 324, 392, 408, 482, 496, 617, 670, 695, 709, 724, 730, 765, 797, 826, 833, 865, 868, 872, 893, 919, 973, 976, 977, 1000, 1035, 1040, 1071, 1112, 1132, 1178, 1192, 1198, 1207, 1260, 1300, 1315, 1319, 1330, 1365, 1377, 1438, 1454, 1465, 1468, 1468, 1485, 1507, 1513, 1586, 1624, 3029, 3034, 3059, 3118, 3124, 3137, 3139, 3183, 3199, 3220, 3293
Zero-point energy: 532 kJ/mol
Entropy at 298.15 K (vibrations below 60 cm^-1 counted as 60): 524.8 J/(mol K)
Rotational constants (GHz): 0.637, 0.398, 0.268

**CP(C)O[C@]1(B(O)O)CCC[C@H]1N, C7H17BNO3P**

Frequencies (harmonic, cm-1): 34, 45, 71, 88, 110, 129, 172, 190, 202, 226, 233, 245, 281, 302, 314, 332, 389, 442, 474, 511, 572, 600, 621, 650, 692, 697, 715, 781, 821, 826, 861, 866, 901, 914, 931, 965, 968, 978, 1015, 1029, 1039, 1067, 1086, 1117, 1162, 1186, 1215, 1240, 1261, 1276, 1305, 1309, 1321, 1327, 1335, 1382, 1401, 1435, 1447, 1456, 1466, 1468, 1484, 1495, 1503, 1523, 1645, 2989, 3025, 3028, 3036, 3051, 3069, 3096, 3113, 3117, 3118, 3131, 3133, 3135, 3433, 3491, 3575, 3842
Zero-point energy: 667 kJ/mol
Entropy at 298.15 K (vibrations below 60 cm^-1 counted as 60): 513.1 J/(mol K)
Rotational constants (GHz): 1.004, 0.522, 0.480